# Calculated enthalpies of isomers (isolated molecules, 298.15 K)

## C3H4FNO2 (±1.4 kJ/mol)

isomer,ΔH relative to the lowest isomer listed (kJ/mol)
O=[N+]([O-])/C=C/CF,428
NC(=O)CC(=O)F,0

## C10H18N5OPS (±3 kJ/mol)

isomer,ΔH relative to the lowest isomer listed (kJ/mol)
CNc1cc([C@@H](N)/C=N\O)c([P@](C)CSC)nn1,159
CC[P@@](CCSC)NCc1nnc(OCC#N)[nH]1,0

## C8H12O2 (±0.8 kJ/mol)

isomer,ΔH relative to the lowest isomer listed (kJ/mol)
C[C@@H]1C[C@@H](C2CC2)OC1=O,2
C[C@@H]1C[C@H](C2CC2)OC1=O,0